Enthalpies of isomers (calculated, gas phase, 298.15 K, ±0.2 kcal/mol)

C13H10N2OS

isomer	relative enthalpy (kcal/mol)
N#Cc1ccc(/C(Cc2cccs2)=N/O)cc1	0.0
N#Cc1ccc(/C(Cc2cccs2)=N\O)cc1	1.8

C8H13NO

isomer	relative enthalpy (kcal/mol)
C=C/C=C(/CN)C(=O)CC	2.1
C=C/C=C(\CN)C(=O)CC	0.0